Isomers, calculated (isolated molecules, 298.15 K)

**C6H9F3O2 (±0.9 kJ/mol)**

{"isomer": "C[C@H]1OCC[C@@H]1OC(F)(F)F", "relative_enthalpy_kj_per_mol": 0}
{"isomer": "C[C@H]1OCC[C@H]1OC(F)(F)F", "relative_enthalpy_kj_per_mol": 3}

**C11H19NOSSi (±1 kJ/mol)**

{"isomer": "CO/C(C[Si](C)(C)C)=N/Cc1cccs1", "relative_enthalpy_kj_per_mol": 0}
{"isomer": "CO/C(C[Si](C)(C)C)=N\\Cc1cccs1", "relative_enthalpy_kj_per_mol": 24}

**C14H13NO2 (±3 kJ/mol)**

{"isomer": "CC(=O)Oc1cc(Cc2ccccc2)ccn1", "relative_enthalpy_kj_per_mol": 0}
{"isomer": "O=C1[C@H](c2ccncc2)CC[C@H]1c1ccco1", "relative_enthalpy_kj_per_mol": 110}
{"isomer": "C=CCC(=O)CCC(=O)c1ccc(C#N)cc1", "relative_enthalpy_kj_per_mol": 112}
{"isomer": "CC(=O)O/C(=C\\c1ccc(C#N)cc1)C1CC1", "relative_enthalpy_kj_per_mol": 148}
{"isomer": "COC(=O)/C=C(/c1ccc(C#N)cc1)C1CC1", "relative_enthalpy_kj_per_mol": 161}
{"isomer": "C#C/C(=C/c1ccoc1N)[C@H]1C[C@H](C#C)CO1", "relative_enthalpy_kj_per_mol": 490}